# Binding of pairs of molecules (calculated, isolated molecules, best geometry found, against the relaxed molecules far apart, ±0.4 kJ/mol)

pair: energy gained on contact (kJ/mol) | closest contact
- Oc1cncs1 with Cc1ccccc1: 31.4 | H···C 2.41 Å